## Geometry, computed (isolated molecules, Å, at the energy minimum)

### CC(=O)N[C@@H]1CC[C@@]23CCOC[C@@H]2NC[C@H]3[C@H]1O, C13H22N2O3

40
CC(=O)N[C@@H]1CC[C@@]23CCOC[C@@H]2NC[C@H]3[C@H]1O C13H22N2O3
C -3.00 -3.18 -2.80
C -1.65 -2.66 -2.40
O -0.70 -2.68 -3.18
N -1.54 -2.18 -1.14
C -0.29 -1.72 -0.54
C -0.56 -1.41 0.93
C -0.96 0.04 1.13
C 0.20 0.99 0.81
C -0.34 2.40 0.60
C 0.74 3.46 0.67
O 1.51 3.41 1.88
C 1.22 2.31 2.72
C 1.25 1.00 1.97
N 2.57 0.75 1.39
C 2.32 -0.05 0.20
C 1.02 0.49 -0.41
C 0.27 -0.49 -1.30
O 1.16 -0.86 -2.32
H -2.90 -4.22 -3.09
H -3.33 -2.62 -3.68
H -3.75 -3.09 -2.02
H -2.36 -2.22 -0.55
H 0.45 -2.52 -0.64
H 0.35 -1.61 1.51
H -1.32 -2.09 1.32
H -1.29 0.22 2.16
H -1.82 0.28 0.49
H -0.83 2.48 -0.38
H -1.11 2.62 1.35
H 0.31 4.46 0.60
H 1.44 3.35 -0.17
H 1.99 2.32 3.49
H 0.25 2.44 3.22
H 1.01 0.19 2.67
H 2.95 1.65 1.12
H 3.16 0.01 -0.49
H 2.22 -1.10 0.49
H 1.28 1.34 -1.04
H -0.60 0.04 -1.72
H 0.70 -1.54 -2.85

Rotational constants (GHz): 1.010, 0.238, 0.228

### CC(=O)N[C@@H]1CC[C@@]23CCOC[C@H]2NC[C@@H]3[C@@H]1O, C13H22N2O3

40
CC(=O)N[C@@H]1CC[C@@]23CCOC[C@H]2NC[C@@H]3[C@@H]1O C13H22N2O3
C 2.27 -4.77 -0.66
C 1.90 -3.41 -1.20
O 2.43 -2.94 -2.19
N 0.95 -2.75 -0.50
C 0.52 -1.42 -0.88
C 1.48 -0.35 -0.30
C 1.00 1.12 -0.38
C -0.42 1.18 0.23
C -0.30 0.99 1.75
C 0.35 2.27 2.32
O -0.24 3.51 1.93
C -0.49 3.66 0.54
C -1.29 2.45 0.14
N -2.05 2.32 -1.10
C -2.55 0.93 -0.94
C -1.22 0.24 -0.72
C -0.96 -1.23 -0.50
O -1.14 -1.69 0.84
H 3.30 -4.74 -0.32
H 1.63 -5.10 0.16
H 2.21 -5.49 -1.48
H 0.56 -3.14 0.34
H 0.58 -1.37 -1.96
H 1.67 -0.60 0.74
H 2.42 -0.46 -0.82
H 0.97 1.46 -1.41
H 1.72 1.74 0.14
H -1.28 0.84 2.20
H 0.32 0.15 2.04
H 1.41 2.28 2.05
H 0.29 2.26 3.41
H -1.04 4.59 0.44
H 0.45 3.75 -0.03
H -2.00 2.35 0.97
H -2.81 2.98 -1.11
H -3.24 0.84 -0.09
H -3.05 0.60 -1.85
H -0.75 0.42 -1.69
H -1.56 -1.85 -1.18
H -2.06 -1.62 1.06

Rotational constants (GHz): 0.884, 0.242, 0.226

### CC(=O)N[C@@H]1CC[C@@]23CCOC[C@H]2NC[C@@H]3[C@H]1O, C13H22N2O3

40
CC(=O)N[C@@H]1CC[C@@]23CCOC[C@H]2NC[C@@H]3[C@H]1O C13H22N2O3
C -3.52 -3.38 2.03
C -2.69 -2.13 2.11
O -2.47 -1.58 3.19
N -2.18 -1.67 0.95
C -1.46 -0.41 0.79
C -1.53 -0.06 -0.72
C -0.58 1.03 -1.25
C 0.82 0.74 -0.69
C 1.38 -0.52 -1.38
C 2.05 -0.06 -2.71
O 1.64 1.23 -3.15
C 1.94 2.31 -2.26
C 1.98 1.74 -0.87
N 1.98 2.56 0.33
C 1.84 1.51 1.38
C 0.61 0.82 0.83
C -0.04 -0.42 1.39
O -0.06 -0.33 2.80
H -4.43 -3.22 2.60
H -3.78 -3.66 1.00
H -2.97 -4.19 2.49
H -2.42 -2.17 0.11
H -2.00 0.35 1.36
H -1.34 -0.98 -1.27
H -2.56 0.22 -0.94
H -0.91 2.02 -0.94
H -0.60 1.00 -2.34
H 0.61 -1.26 -1.58
H 2.13 -0.99 -0.75
H 1.78 -0.73 -3.52
H 3.14 -0.09 -2.61
H 2.89 2.77 -2.55
H 1.14 3.05 -2.38
H 2.89 1.11 -0.83
H 2.85 3.06 0.43
H 2.72 0.85 1.41
H 1.68 1.95 2.36
H -0.15 1.60 0.97
H 0.49 -1.34 1.08
H -0.87 -0.76 3.13

Rotational constants (GHz): 0.908, 0.251, 0.218